Reaction enthalpies from bond strengths (computed, isolated molecules, 298.15 K, bond dissociation enthalpies in kJ/mol, machine-learned potential, ±2 kJ/mol)

CCC1CC(C)OC1=O + water (O) → methanol (CO) + CCC1CCOC1=O: ΔH 82.8 kJ/mol
  broken: C-C in CCC1CC(C)OC1=O 376.8, O-H in water (O) 496.4
  formed: C-O in methanol (CO) 384.1, C-H in CCC1CCOC1=O 406.3